Relaxed molecules: calculated positions (Å); atoms in the order of the SMILES, hydrogens last

# BrC1=NCCO1

atom x y z
Br1 1.28 2.14 -2.03
C2 0.46 0.97 -0.84
N3 -0.70 1.12 -0.36
C4 -0.88 -0.03 0.55
C5 0.35 -0.92 0.32
O6 1.22 -0.10 -0.51
H7 -1.81 -0.54 0.32
H8 -0.94 0.34 1.57
H9 0.13 -1.82 -0.24
H10 0.90 -1.17 1.22

Double bond: C2=N3

# Cc1ccc([C@H](C=O)/C=C\CC(=O)O)cc1

atom x y z
C1 -1.79 -3.98 -0.60
C2 -1.43 -2.55 -0.33
C3 -0.77 -2.17 0.84
C4 -0.46 -0.84 1.10
C5 -0.78 0.15 0.17
C6 -0.45 1.60 0.45
C7 -1.75 2.31 0.74
O8 -2.19 3.25 0.12
C9 0.33 2.28 -0.65
C10 1.57 1.97 -1.01
C11 2.40 0.88 -0.38
C12 2.96 1.35 0.93
O13 2.45 1.18 2.01
O14 4.10 2.05 0.77
C15 -1.43 -0.22 -1.00
C16 -1.75 -1.55 -1.25
H17 -2.85 -4.16 -0.39
H18 -1.62 -4.24 -1.64
H19 -1.21 -4.65 0.03
H20 -0.51 -2.93 1.57
H21 0.07 -0.57 2.00
H22 0.13 1.63 1.38
H23 -2.32 1.88 1.58
H24 -0.18 3.09 -1.16
H25 2.05 2.54 -1.80
H26 1.79 0.00 -0.18
H27 3.22 0.60 -1.04
H28 4.36 2.36 1.65
H29 -1.69 0.54 -1.73
H30 -2.26 -1.81 -2.17

Double bonds: C7=O8, C9=C10, C12=O13
Aromatic bonds: C2:C3, C2:C16, C3:C4, C4:C5, C5:C15, C15:C16

# CC#C[C@H]1O[C@H]1CC(=O)O

atom x y z
C1 -2.97 1.45 -0.52
C2 -1.55 1.21 -0.78
C3 -0.38 1.03 -0.99
C4 1.02 0.78 -1.26
O5 1.97 1.46 -0.43
C6 1.86 0.04 -0.32
C7 1.31 -0.46 0.98
C8 0.88 -1.90 0.88
O9 1.04 -2.61 -0.08
O10 0.29 -2.32 2.01
H11 -3.56 1.24 -1.42
H12 -3.33 0.81 0.28
H13 -3.14 2.49 -0.24
H14 1.29 0.76 -2.31
H15 2.70 -0.51 -0.73
H16 0.46 0.14 1.29
H17 2.06 -0.39 1.77
H18 0.05 -3.25 1.86

Double bond: C8=O9
Triple bond: C2#C3

# C=C/C=C(\C(=O)C(C)=O)c1ccncc1

atom x y z
C1 -4.28 -0.29 0.02
C2 -3.00 -0.70 0.05
C3 -1.91 0.25 0.11
C4 -0.59 -0.04 0.13
C5 -0.09 -1.44 0.15
O6 -0.60 -2.35 0.77
C7 1.11 -1.76 -0.77
C8 1.97 -2.92 -0.37
O9 1.25 -1.11 -1.78
C10 0.43 1.03 0.17
C11 0.30 2.21 -0.57
C12 1.28 3.18 -0.47
N13 2.37 3.07 0.30
C14 2.49 1.94 1.00
C15 1.57 0.90 0.96
H16 -4.53 0.76 0.05
H17 -5.09 -1.00 -0.03
H18 -2.77 -1.76 0.04
H19 -2.19 1.29 0.11
H20 2.45 -2.71 0.58
H21 1.35 -3.80 -0.22
H22 2.71 -3.10 -1.14
H23 -0.54 2.35 -1.24
H24 1.20 4.10 -1.03
H25 3.38 1.85 1.62
H26 1.72 0.02 1.57

Double bonds: C1=C2, C3=C4, C5=O6, C7=O9
Aromatic bonds: C10:C11, C10:C15, C11:C12, C12:N13, N13:C14, C14:C15